Bond dissociation enthalpy by substituent (computed, isolated molecules, 298.15 K, from a machine-learned potential, ±0.5 kcal/mol)

{"substituent": "4-methylphenyl", "molecule": "Cc1ccc(CC(N)C#N)cc1", "product": "[CH2]c1ccc(C)cc1 + N#C[CH]N", "bond_dissociation_enthalpy_kcal_per_mol": 63.1}
{"substituent": "cyano", "molecule": "N#CCC(N)C#N", "product": "[CH2]C#N + N#C[CH]N", "bond_dissociation_enthalpy_kcal_per_mol": 65.1}
{"substituent": "methyl", "molecule": "CCC(N)C#N", "product": "[CH2]C + N#C[CH]N", "bond_dissociation_enthalpy_kcal_per_mol": 74.2}
{"substituent": "allyl", "molecule": "C=CCCC(N)C#N", "product": "[CH2]CC=C + N#C[CH]N", "bond_dissociation_enthalpy_kcal_per_mol": 75.3}
{"substituent": "4-cyanophenyl", "molecule": "N#Cc1ccc(CC(N)C#N)cc1", "product": "[CH2]c1ccc(C#N)cc1 + N#C[CH]N", "bond_dissociation_enthalpy_kcal_per_mol": 61.8}
{"substituent": "chloro", "molecule": "N#CC(N)CCl", "product": "N#C[CH]N + [CH2]Cl", "bond_dissociation_enthalpy_kcal_per_mol": 71.6}
{"substituent": "methoxymethyl", "molecule": "COCCC(N)C#N", "product": "[CH2]COC + N#C[CH]N", "bond_dissociation_enthalpy_kcal_per_mol": 76.0}
{"substituent": "H", "molecule": "CC(N)C#N", "product": "[CH3] + N#C[CH]N", "bond_dissociation_enthalpy_kcal_per_mol": 74.8}
{"substituent": "trifluoromethyl", "molecule": "N#CC(N)CC(F)(F)F", "product": "N#C[CH]N + [CH2]C(F)(F)F", "bond_dissociation_enthalpy_kcal_per_mol": 73.7}
{"substituent": "dimethylamino", "molecule": "CN(C)CC(N)C#N", "product": "[CH2]N(C)C + N#C[CH]N", "bond_dissociation_enthalpy_kcal_per_mol": 66.1}
{"substituent": "chloromethyl", "molecule": "N#CC(N)CCCl", "product": "N#C[CH]N + [CH2]CCl", "bond_dissociation_enthalpy_kcal_per_mol": 74.2}
{"substituent": "carboxy", "molecule": "N#CC(N)CC(=O)O", "product": "N#C[CH]N + [CH2]C(=O)O", "bond_dissociation_enthalpy_kcal_per_mol": 70.2}
{"substituent": "2-thienyl", "molecule": "N#CC(N)Cc1cccs1", "product": "N#C[CH]N + [CH2]c1cccs1", "bond_dissociation_enthalpy_kcal_per_mol": 60.1}
{"substituent": "isopropyl", "molecule": "CC(C)CC(N)C#N", "product": "[CH2]C(C)C + N#C[CH]N", "bond_dissociation_enthalpy_kcal_per_mol": 74.2}
{"substituent": "4-pyridyl", "molecule": "N#CC(N)Cc1ccncc1", "product": "N#C[CH]N + [CH2]c1ccncc1", "bond_dissociation_enthalpy_kcal_per_mol": 63.3}
{"substituent": "methylthio", "molecule": "CSCC(N)C#N", "product": "[CH2]SC + N#C[CH]N", "bond_dissociation_enthalpy_kcal_per_mol": 66.9}
{"substituent": "aminomethyl", "molecule": "N#CC(N)CCN", "product": "N#C[CH]N + [CH2]CN", "bond_dissociation_enthalpy_kcal_per_mol": 76.0}
{"substituent": "dimethylphosphino", "molecule": "CP(C)CC(N)C#N", "product": "[CH2]P(C)C + N#C[CH]N", "bond_dissociation_enthalpy_kcal_per_mol": 69.2}
{"substituent": "4-chlorophenyl", "molecule": "N#CC(N)Cc1ccc(Cl)cc1", "product": "N#C[CH]N + [CH2]c1ccc(Cl)cc1", "bond_dissociation_enthalpy_kcal_per_mol": 62.7}
{"substituent": "4-methoxyphenyl", "molecule": "COc1ccc(CC(N)C#N)cc1", "product": "[CH2]c1ccc(OC)cc1 + N#C[CH]N", "bond_dissociation_enthalpy_kcal_per_mol": 63.1}